Computed forces (eV/Å, ±0.009) and positions (Å), distorted molecules. Atoms in the order of the SMILES, hydrogens last

C=CC/C=C/N(C)COc1ccccc1:

Energy above the relaxed shape: 2.680 eV

| atom | Fx (eV/Å) | Fy (eV/Å) | Fz (eV/Å) | x (Å) | y (Å) | z (Å) |
| --- | --- | --- | --- | --- | --- | --- |
| C1 | -5.257 | 2.941 | 0.108 | -5.611 | 1.265 | -1.802 |
| C2 | 3.264 | -2.248 | 0.616 | -4.630 | 0.472 | -1.720 |
| C3 | 0.892 | -3.295 | 1.572 | -3.670 | 0.469 | -0.584 |
| C4 | -1.781 | 1.280 | 0.915 | -2.245 | 0.766 | -1.031 |
| C5 | 1.636 | 3.544 | -1.960 | -1.247 | -0.099 | -0.910 |
| N6 | 2.571 | 1.788 | 0.137 | 0.044 | 0.082 | -1.424 |
| C7 | -1.770 | 0.154 | -0.256 | 0.426 | 1.493 | -1.849 |
| C8 | -5.004 | -0.675 | -0.549 | 1.193 | -0.556 | -0.700 |
| O9 | -1.360 | 0.800 | -1.275 | 1.340 | 0.040 | 0.557 |
| C10 | 3.269 | -1.791 | -0.983 | 2.256 | -0.517 | 1.309 |
| C11 | 1.510 | 3.634 | 8.223 | 3.056 | -1.646 | 0.821 |
| C12 | 0.217 | -2.079 | -2.006 | 4.052 | -2.011 | 1.807 |
| C13 | 4.362 | -5.478 | -1.637 | 4.277 | -1.366 | 3.055 |
| C14 | -4.146 | 4.474 | 2.744 | 3.638 | -0.286 | 3.326 |
| C15 | -1.294 | 1.693 | 1.971 | 2.624 | 0.153 | 2.442 |
| H16 | 0.741 | 0.116 | -0.014 | -6.396 | 1.178 | -2.568 |
| H17 | 0.635 | -0.288 | -0.340 | -5.939 | 1.945 | -0.996 |
| H18 | 0.274 | -0.616 | -0.495 | -4.445 | -0.197 | -2.524 |
| H19 | -0.569 | 2.468 | -1.408 | -3.588 | -0.642 | -0.051 |
| H20 | 0.553 | 0.133 | -0.298 | -4.083 | 1.101 | 0.219 |
| H21 | 0.725 | -0.366 | -0.290 | -2.188 | 1.812 | -1.334 |
| H22 | -0.803 | -3.808 | 1.611 | -1.379 | -1.021 | -0.570 |
| H23 | -0.764 | -0.122 | 0.519 | 1.443 | 1.506 | -2.299 |
| H24 | 1.140 | -0.620 | 0.880 | -0.331 | 1.832 | -2.640 |
| H25 | 0.438 | -1.214 | -0.749 | 0.309 | 2.278 | -1.027 |
| H26 | 0.487 | 0.404 | 0.245 | 0.847 | -1.609 | -0.601 |
| H27 | 1.583 | 0.459 | -0.535 | 2.010 | -0.537 | -1.353 |
| H28 | -0.552 | -2.386 | -4.013 | 2.916 | -2.106 | -0.029 |
| H29 | -1.063 | 1.732 | 0.447 | 4.688 | -2.948 | 1.563 |
| H30 | -1.506 | 0.643 | -0.940 | 5.114 | -1.789 | 3.711 |
| H31 | 0.371 | -0.047 | -1.722 | 3.639 | 0.123 | 4.387 |
| H32 | 1.200 | -1.231 | -0.518 | 1.945 | 1.022 | 2.743 |

O=C(O)C/N=C/C=C/c1cccs1:

Energy above the relaxed shape: 0.645 eV

| atom | Fx (eV/Å) | Fy (eV/Å) | Fz (eV/Å) | x (Å) | y (Å) | z (Å) |
| --- | --- | --- | --- | --- | --- | --- |
| O1 | -0.010 | 0.005 | -0.009 | -3.049 | -0.279 | -4.982 |
| C2 | -0.004 | -0.034 | 0.020 | -2.081 | -0.139 | -4.289 |
| O3 | 0.029 | 0.011 | 0.018 | -1.133 | 0.768 | -4.544 |
| C4 | -0.004 | 0.037 | -0.023 | -1.815 | -1.008 | -3.067 |
| N5 | -0.057 | -0.026 | -0.119 | -0.741 | -0.457 | -2.266 |
| C6 | 0.155 | 0.096 | -0.112 | -0.832 | -0.563 | -0.998 |
| C7 | -1.590 | -1.029 | 2.471 | 0.188 | -0.046 | -0.113 |
| C8 | 8.255 | 4.882 | -4.790 | -0.018 | -0.241 | 1.271 |
| C9 | -1.661 | -0.925 | -0.101 | 1.037 | 0.289 | 2.202 |
| C10 | 0.194 | 0.103 | 0.053 | 0.944 | 0.131 | 3.565 |
| C11 | 0.033 | 0.017 | 0.087 | 2.036 | 0.699 | 4.267 |
| C12 | -0.049 | -0.039 | 0.080 | 2.942 | 1.281 | 3.426 |
| S13 | -0.220 | -0.108 | -0.225 | 2.476 | 1.143 | 1.786 |
| H14 | -0.019 | 0.001 | -0.015 | -0.480 | 0.692 | -3.826 |
| H15 | 0.003 | -0.011 | -0.005 | -1.513 | -1.985 | -3.450 |
| H16 | 0.016 | -0.002 | -0.004 | -2.755 | -1.133 | -2.523 |
| H17 | -0.012 | -0.007 | -0.011 | -1.690 | -1.055 | -0.529 |
| H18 | 0.042 | 0.002 | 0.348 | 1.035 | 0.447 | -0.574 |
| H19 | -5.107 | -2.985 | 2.382 | -0.781 | -0.688 | 1.631 |
| H20 | 0.001 | 0.003 | 0.002 | 0.116 | -0.378 | 4.036 |
| H21 | 0.014 | 0.010 | -0.020 | 2.147 | 0.678 | 5.340 |
| H22 | -0.008 | -0.003 | -0.026 | 3.859 | 1.785 | 3.683 |